# Calculated vibrations of CC(=O)N[C@@]1(NC(=O)C2CCCC2)CC[C@]2(C)CCSCC[C@H]21, C18H30N2O2S (isolated molecules, harmonic)

Harmonic vibrations (cm^-1): 15, 25, 51, 55, 60, 75, 88, 92, 117, 130, 141, 184, 192, 202, 213, 230, 253, 263, 271, 273, 311, 319, 331, 336, 360, 384, 399, 414, 470, 489, 494, 520, 537, 541, 559, 597, 609, 621, 650, 661, 676, 699, 721, 727, 770, 776, 842, 850, 862, 883, 888, 897, 904, 928, 932, 935, 948, 954, 966, 985, 1001, 1005, 1021, 1029, 1033, 1039, 1050, 1055, 1059, 1084, 1092, 1110, 1122, 1145, 1163, 1173, 1183, 1194, 1201, 1220, 1229, 1236, 1240, 1257, 1262, 1271, 1283, 1287, 1296, 1301, 1313, 1320, 1330, 1334, 1345, 1346, 1353, 1361, 1370, 1379, 1390, 1398, 1400, 1406, 1414, 1462, 1470, 1477, 1478, 1484, 1490, 1494, 1495, 1500, 1503, 1506, 1510, 1516, 1520, 1530, 1546, 1731, 1754, 3002, 3031, 3033, 3036, 3041, 3041, 3045, 3047, 3048, 3052, 3055, 3060, 3063, 3066, 3069, 3092, 3093, 3099, 3100, 3104, 3104, 3112, 3112, 3122, 3123, 3127, 3132, 3166, 3600, 3620
Zero-point energy: 294.0 kcal/mol
Entropy at 298.15 K (vibrations below 60 cm^-1 counted as 60): 665.5 J/(mol K)
Rotational constants (GHz): 0.443, 0.142, 0.136